Isomers of C17H20ClNO3, calculated (isolated molecules, 298.15 K, from a machine-learned potential, ±1.3 kJ/mol):

isomer: enthalpy above the lowest of these (kJ/mol)
CO/C=C\CCCc1ccc(Cl)c(C(=O)NC2CC2)c1C=O: 1.3
CO/C=C/CCCc1ccc(Cl)c(C(=O)NC2CC2)c1C=O: 0.0